Calculated geometry (isolated molecules, Å, at the energy minimum):

25
C11H12O2
O -3.2181 -2.5450 -2.7878
C 2.3921 2.7179 2.6041
C -2.0700 -2.2881 -2.5039
O -0.4248 0.1043 1.0420
H 3.1195 3.3923 3.0312
C 1.0775 1.9818 0.7147
H -2.5033 -0.4009 -0.3990
H -2.2925 -0.2274 -2.9433
C 0.8851 0.8486 2.8420
C 2.0180 2.8440 1.2736
C -1.5960 -0.8476 -2.3813
C -1.0479 -3.3591 -2.2313
H 2.0979 1.6145 4.4247
H 0.4300 0.0651 3.4299
H -0.5212 -3.1514 -1.3004
C 1.8166 1.7193 3.3866
C 0.5243 0.9817 1.5050
H 0.5360 -0.1542 -0.7833
H -0.5982 -0.7503 -2.8133
H -1.5292 -4.3305 -2.1856
H 2.4481 3.6238 0.6612
C -0.4357 -0.1512 -0.3010
C -1.5665 -0.4357 -0.9403
H 0.7654 2.1039 -0.3121
H -0.3070 -3.3560 -3.0323

Structure: CC(=O)C/C=C/Oc1ccccc1

20
C6H10O3S
H 1.3549 0.3248 1.4168
C -1.3218 -0.2216 0.8346
O -1.7713 0.8887 -1.2300
H 2.4091 0.5911 -1.8951
H 3.4042 1.1578 -0.5109
H -3.5315 1.3512 1.3367
C 3.1672 0.3233 -1.1650
C -0.0639 -0.7117 0.2021
C -2.1840 0.5674 -0.1397
H -1.1127 0.4189 1.6944
O 2.1475 -2.0584 -1.0861
H -1.9132 -1.0604 1.2113
H -0.1527 -1.3973 -0.6318
H -4.1655 0.0079 0.4016
H 4.0678 -0.0392 -1.6557
C -3.5674 0.9178 0.3377
O 3.5422 -1.2939 0.8288
H -4.0338 1.6092 -0.3565
C 1.1536 -0.3526 0.5972
S 2.5712 -1.0230 -0.1904

Structure: CC(=O)C/C=C/S(C)(=O)=O